Vibrations (calculated, isolated molecules, harmonic)

CN(/C=C/CC#N)CC(C)(C)C, C10H18N2:

Frequencies (harmonic, cm-1): 31, 42, 49, 92, 132, 172, 208, 218, 235, 260, 279, 290, 302, 311, 333, 357, 362, 384, 394, 465, 470, 581, 680, 744, 752, 875, 895, 924, 943, 950, 954, 957, 960, 987, 1050, 1055, 1071, 1116, 1150, 1214, 1236, 1250, 1257, 1294, 1323, 1338, 1350, 1388, 1402, 1403, 1408, 1432, 1438, 1464, 1480, 1486, 1488, 1490, 1492, 1495, 1513, 1515, 1525, 1533, 1717, 2298, 2993, 3016, 3023, 3024, 3029, 3036, 3042, 3067, 3067, 3096, 3099, 3100, 3106, 3110, 3114, 3138, 3172, 3197
Zero-point energy: 166.8 kcal/mol
Entropy at 298.15 K (vibrations below 60 cm^-1 counted as 60): 495.6 J/(mol K)
Rotational constants (GHz): 1.442, 0.500, 0.415

CN(/C=C\CC#N)CC(C)(C)C, C10H18N2:

Frequencies (harmonic, cm-1): 50, 53, 75, 82, 137, 188, 206, 231, 236, 249, 269, 278, 299, 308, 348, 362, 387, 393, 434, 475, 494, 604, 693, 730, 757, 858, 892, 924, 929, 947, 954, 956, 959, 963, 1021, 1053, 1072, 1107, 1151, 1196, 1237, 1252, 1268, 1292, 1311, 1329, 1335, 1387, 1402, 1404, 1425, 1433, 1447, 1467, 1476, 1484, 1486, 1491, 1494, 1503, 1513, 1516, 1524, 1542, 1693, 2290, 3002, 3018, 3020, 3022, 3027, 3055, 3061, 3082, 3093, 3096, 3097, 3106, 3110, 3117, 3118, 3120, 3142, 3211
Zero-point energy: 167.0 kcal/mol
Entropy at 298.15 K (vibrations below 60 cm^-1 counted as 60): 490.3 J/(mol K)
Rotational constants (GHz): 1.456, 0.617, 0.556

O=C(Oc1ncno1)c1ccncc1, C8H5N3O3:

Frequencies (harmonic, cm-1): 30, 43, 57, 78, 167, 177, 300, 339, 381, 438, 461, 490, 646, 659, 673, 707, 714, 761, 794, 859, 884, 895, 920, 925, 966, 992, 1007, 1010, 1029, 1077, 1092, 1107, 1205, 1237, 1257, 1270, 1282, 1348, 1360, 1441, 1524, 1533, 1614, 1642, 1650, 1837, 3185, 3188, 3220, 3229, 3277
Zero-point energy: 81.5 kcal/mol
Entropy at 298.15 K (vibrations below 60 cm^-1 counted as 60): 439.1 J/(mol K)
Rotational constants (GHz): 2.671, 0.332, 0.314